# Proton affinities, calculated (gas phase, 298.15 K, ±0.5 kcal/mol)

## Cc1onnc1C(C)C

| ion formed | atom | proton affinity (kcal/mol) |
| --- | --- | --- |
| Cc1on[nH+]c1C(C)C | N | 203.9 |
| Cc1o[nH+]nc1C(C)C | N | 196.9 |

## Cc1onnc1[N+](=O)[O-]

| ion formed | atom | proton affinity (kcal/mol) |
| --- | --- | --- |
| Cc1on[nH+]c1[N+](=O)[O-] | N | 180.9 |
| Cc1o[nH+]nc1[N+](=O)[O-] | N | 174.8 |